## Deprotonation enthalpies of COC(=O)C1CCN1, computed (isolated molecules, 298.15 K, machine-learned potential, ±0.5 kcal/mol)

ion formed,atom,deprotonation enthalpy (kcal/mol)
COC(=O)[C-]1CCN1,C,378.4
COC(=O)C1CC[N-]1,N,385.4